Tautomers (computed, gas phase, 298.15 K, ±1.4 kJ/mol)

tautomer A	tautomer B	ΔH (A to B) (kJ/mol)	ΔG (A to B) (kJ/mol)
NCCC=C(O)O	NCCCC(=O)O	-84.3	-85.6